**Computed deprotonation enthalpies (gas phase, 298.15 K, from a machine-learned potential, ±0.4 kcal/mol)**

**O=C(O)CCCCl**

| ion formed | atom | deprotonation enthalpy (kcal/mol) |
| --- | --- | --- |
| O=C([O-])CCCCl | O | 340.1 |
| O=C(O)[CH-]CCCl | C | 360.4 |

**O=C(O)CCCl**

| ion formed | atom | deprotonation enthalpy (kcal/mol) |
| --- | --- | --- |
| O=C([O-])CCCl | O | 337.6 |